## Electron affinities of radicals (calculated, gas phase, 298.15 K, from a machine-learned potential, ±0.03 eV)

radical	anion	electron affinity (eV)
CN(C)c1cc(C([NH])=O)c(OCc2ccccc2)cn1	CN(C)c1cc(C([NH-])=O)c(OCc2ccccc2)cn1	3.376